# Calculated electron affinities of radicals (isolated molecules, 298.15 K, ±2 kJ/mol)

radical	anion	electron affinity (kJ/mol)
CC(C)c1nc2ccc([NH])cc2[nH]1	CC(C)c1nc2ccc([NH-])cc2[nH]1	144.3
CC(C)C1=Nc2ccc(N)cc2[N]1	CC(C)c1nc2ccc(N)cc2[n-]1	253.5